Heats of reaction (computed, gas phase, 298.15 K, ±0.7 kcal/mol)

reaction,reaction enthalpy (kcal/mol)
CCc1cnccc1C#N + O[N+](=O)[O-] → CCc1c(C#N)ccnc1[N+](=O)[O-] + O,-25.3
CCc1cnccc1C#N + ClCl → CCc1cnc(Cl)cc1C#N + Cl,-29.6
CCc1cnccc1C#N + ClCl → N#Cc1ccncc1CCCl + Cl,-28.1
CCc1cnccc1C#N + ClCl → CCc1c(C#N)ccnc1Cl + Cl,-30.0
CCc1cnccc1C#N + O[N+](=O)[O-] → CCc1cnc([N+](=O)[O-])cc1C#N + O,-26.8
CCc1cnccc1C#N + O → CCc1cnccc1C(N)=O,-16.5
CCc1cnccc1C#N + ClCl → CC(Cl)c1cnccc1C#N + Cl,-27.7
CCc1cnccc1C#N + C → CC + Cc1cnccc1C#N,2.7
CCc1cnccc1C(=O)O → CCc1cccnc1 + O=C=O,-6.8
CCc1cnccc1C(=O)O + ClCl → CCc1cncc(Cl)c1C(=O)O + Cl,-25.0
CCc1cnccc1C(=O)O + ClCl → O=C(O)c1ccncc1CCCl + Cl,-28.9
CCc1cnccc1C(=O)O + ClCl → CCc1c(C(=O)O)ccnc1Cl + Cl,-29.9
CCc1cnccc1C(=O)O + CN → CCc1cnccc1C(=O)NC + O,-7.2
CCc1cnccc1C(=O)O + ClCl → CC(Cl)c1cnccc1C(=O)O + Cl,-28.6
CCc1cnccc1C(=O)O + O[N+](=O)[O-] → CCc1cnc([N+](=O)[O-])cc1C(=O)O + O,-28.0
CCc1cnccc1C(=O)O + C → CCc1cnccc1C + O=CO,6.6
CCc1cnccc1C(C)C + C → CCC + CCc1cnccc1C,3.0
CCc1cnccc1C(C)C + O[N+](=O)[O-] → CCc1c(C(C)C)ccnc1[N+](=O)[O-] + O,-28.2
CCc1cnccc1C(C)C + ClCl → CCc1c(C(C)C)ccnc1Cl + Cl,-31.1
CCc1cnccc1C(C)C + O[N+](=O)[O-] → CCc1cnc([N+](=O)[O-])cc1C(C)C + O,-30.1
CCc1cnccc1C(C)C + ClCl → CCc1cnccc1C(C)(C)Cl + Cl,-27.7
CCc1cnccc1C(C)C + ClCl → CCc1cnccc1C(C)CCl + Cl,-28.6
CCc1cnccc1C(C)C + ClCl → CCc1cncc(Cl)c1C(C)C + Cl,-26.7
CCc1cnccc1C(F)(F)F + C → CCc1cnccc1C + FC(F)F,3.0
CCc1cnccc1C(F)(F)F + ClCl → CC(Cl)c1cnccc1C(F)(F)F + Cl,-28.1
CCc1cnccc1C(F)(F)F + ClCl → CCc1c(C(F)(F)F)ccnc1Cl + Cl,-30.1
CCc1cnccc1C(F)(F)F + ClCl → FC(F)(F)c1ccncc1CCCl + Cl,-27.9
CCc1cnccc1C(F)(F)F + O[N+](=O)[O-] → CCc1cncc([N+](=O)[O-])c1C(F)(F)F + O,-18.7
CCc1cnccc1C(F)(F)F + ClCl → CCc1cnc(Cl)cc1C(F)(F)F + Cl,-29.9
CCc1cnccc1C(F)(F)F + C → CC + Cc1cnccc1C(F)(F)F,2.2
CCc1cnccc1C(F)(F)F + O[N+](=O)[O-] → CCc1c(C(F)(F)F)ccnc1[N+](=O)[O-] + O,-25.3
CCc1cnccc1CO + C → CC + Cc1cnccc1CO,2.1
CCc1cnccc1CO → CCc1cnccc1C=O + [H][H],15.9
CCc1cnccc1CO + ClCl → CCc1c(CO)ccnc1Cl + Cl,-31.1
CCc1cnccc1CO + ClCl → CC(Cl)c1cnccc1CO + Cl,-29.4
CCc1cnccc1CO + O[N+](=O)[O-] → CCc1cncc([N+](=O)[O-])c1CO + O,-28.2
CCc1cnccc1CO + ClCl → CCc1cncc(Cl)c1CO + Cl,-29.2
CCc1cnccc1CO + ClCl → CCc1cnccc1C(O)Cl + Cl,-32.6
CCc1cnccc1CO + C → CCc1cnccc1C + CO,3.8
CCc1cnccc1Cl + ClCl → CCc1cnc(Cl)cc1Cl + Cl,-30.1
CCc1cnccc1Cl + C → CC + Cc1cnccc1Cl,2.3
CCc1cnccc1Cl + O[N+](=O)[O-] → CCc1cnc([N+](=O)[O-])cc1Cl + O,-27.9
CCc1cnccc1Cl + ClCl → CC(Cl)c1cnccc1Cl + Cl,-28.1
CCc1cnccc1Cl + O[N+](=O)[O-] → CCc1c(Cl)ccnc1[N+](=O)[O-] + O,-26.3
CCc1cnccc1Cl + ClCl → ClCCc1cnccc1Cl + Cl,-28.2
CCc1cnccc1Cl + ClCl → CCc1c(Cl)ccnc1Cl + Cl,-30.2